**Calculated heats of reaction (gas phase, 298.15 K, ±0.03 eV)**

reaction: type | ΔH (eV)
FC(F)C1CN1C(F)F + C -> CC1CN1C(F)F + FCF: exchange of groups with methane | 0.261